## Vibrations, calculated (isolated molecules, harmonic)

### CC(C)(C)/C=C/C=C\C=C\Br, C10H15Br

Frequencies (harmonic, cm-1): 26, 44, 92, 114, 142, 169, 197, 233, 236, 277, 298, 306, 341, 349, 355, 407, 432, 518, 528, 633, 755, 765, 798, 823, 871, 945, 947, 950, 962, 964, 984, 1013, 1028, 1050, 1062, 1159, 1208, 1235, 1243, 1270, 1302, 1310, 1326, 1350, 1397, 1401, 1426, 1444, 1486, 1491, 1494, 1510, 1510, 1526, 1602, 1660, 1692, 3025, 3026, 3031, 3101, 3104, 3107, 3108, 3111, 3111, 3114, 3151, 3171, 3180, 3195, 3212
Zero-point energy: 139.2 kcal/mol
Entropy at 298.15 K (vibrations below 60 cm^-1 counted as 60): 483.1 J/(mol K)
Rotational constants (GHz): 1.829, 0.194, 0.183

### CC(C)(C)/C=C/C=C\C=C/CN, C11H19N

Frequencies (harmonic, cm-1): 24, 37, 42, 71, 115, 165, 186, 206, 236, 255, 268, 285, 307, 330, 337, 343, 380, 414, 471, 509, 551, 564, 678, 756, 786, 812, 861, 871, 910, 946, 949, 961, 964, 966, 974, 1000, 1014, 1044, 1050, 1066, 1092, 1140, 1193, 1230, 1243, 1262, 1286, 1309, 1319, 1341, 1357, 1389, 1397, 1400, 1407, 1426, 1478, 1486, 1491, 1494, 1504, 1510, 1510, 1526, 1617, 1664, 1681, 1691, 3024, 3026, 3031, 3056, 3100, 3103, 3106, 3108, 3110, 3110, 3111, 3113, 3140, 3151, 3171, 3184, 3191, 3492, 3576
Zero-point energy: 174.5 kcal/mol
Entropy at 298.15 K (vibrations below 60 cm^-1 counted as 60): 501.5 J/(mol K)
Rotational constants (GHz): 2.718, 0.257, 0.252

### CC(C)(C)/C=C/C=C/C=C\F, C10H15F

Frequencies (harmonic, cm-1): 34, 64, 81, 105, 159, 209, 235, 237, 256, 284, 302, 308, 350, 362, 421, 456, 481, 522, 566, 720, 770, 784, 838, 893, 916, 946, 946, 960, 962, 970, 1016, 1022, 1050, 1051, 1147, 1169, 1219, 1243, 1247, 1276, 1314, 1323, 1333, 1344, 1397, 1401, 1422, 1429, 1486, 1491, 1494, 1510, 1510, 1526, 1640, 1695, 1703, 3024, 3026, 3032, 3100, 3103, 3107, 3108, 3111, 3111, 3114, 3141, 3164, 3174, 3190, 3238
Zero-point energy: 140.6 kcal/mol
Entropy at 298.15 K (vibrations below 60 cm^-1 counted as 60): 464.4 J/(mol K)
Rotational constants (GHz): 3.192, 0.308, 0.299